## Calculated heats of reaction (gas phase, 298.15 K, ±0.04 eV)

{"reaction": "CC(=O)CC=Cc1cccc(O)c1 + methane (C) = C=Cc1cccc(O)c1 + 2-butanone (CCC(C)=O)", "type": "exchange of groups with methane", "heat_of_reaction_ev": 0.190, "delta_g_ev": 0.075, "log10_k": -1.3}
{"reaction": "CC(=O)CC=Cc1cccc(O)c1 + hydrogen cyanide (C#N) = CC(O)(C#N)CC=Cc1cccc(O)c1", "type": "addition of hydrogen cyanide to the carbonyl group", "heat_of_reaction_ev": -0.547, "delta_g_ev": -0.017, "log10_k": 0.3}
{"reaction": "CC(=O)CC=Cc1cccc(O)c1 + nitric acid (O[N+](=O)[O-]) = CC(=O)CC=Cc1cc(O)cc([N+](=O)[O-])c1 + water (O)", "type": "nitration of the aromatic ring with nitric acid", "heat_of_reaction_ev": -1.314, "delta_g_ev": -1.246, "log10_k": 21.1}
{"reaction": "CC(=O)CC=Cc1cccc(O)c1 + chlorine (ClCl) = CC(=O)CC=Cc1cccc(O)c1Cl + hydrogen chloride (Cl)", "type": "chlorination of the aromatic ring", "heat_of_reaction_ev": -1.309, "delta_g_ev": -1.274, "log10_k": 21.5}
{"reaction": "CC(=O)CC=Cc1cccc(S(C)(=O)=O)c1 + hydroxylamine (NO) = CC(CC=Cc1cccc(S(C)(=O)=O)c1)=NO + water (O)", "type": "oxime formation", "heat_of_reaction_ev": -0.465, "delta_g_ev": -0.405, "log10_k": 6.8}
{"reaction": "CC(=O)CC=Cc1cccc(S(C)(=O)=O)c1 + bromine (BrBr) = CC(=O)CC(Br)C(Br)c1cccc(S(C)(=O)=O)c1", "type": "addition of bromine to the C=C bond", "heat_of_reaction_ev": -1.110, "delta_g_ev": -0.600, "log10_k": 10.1}
{"reaction": "CC(=O)CC=Cc1cccc(S(C)(=O)=O)c1 + methane (C) = acetaldehyde (CC=O) + CCC=Cc1cccc(S(C)(=O)=O)c1", "type": "exchange of groups with methane", "heat_of_reaction_ev": 0.397, "delta_g_ev": 0.262, "log10_k": -4.4}
{"reaction": "CC(=O)CC=Cc1cccc(S(C)(=O)=O)c1 + hydrogen ([H][H]) = CC(O)CC=Cc1cccc(S(C)(=O)=O)c1", "type": "hydrogenation of the C=O bond", "heat_of_reaction_ev": -0.643, "delta_g_ev": -0.276, "log10_k": 4.7}
{"reaction": "CC(=O)CC=Cc1cccc([N+](=O)[O-])c1 + hydrogen chloride (Cl) = CC(=O)CC(Cl)Cc1cccc([N+](=O)[O-])c1", "type": "addition of hydrogen chloride to the C=C bond", "heat_of_reaction_ev": -0.651, "delta_g_ev": -0.123, "log10_k": 2.1}
{"reaction": "CC(=O)CC=Cc1cccc([N+](=O)[O-])c1 + hydrogen ([H][H]) = CC(=O)CCCc1cccc([N+](=O)[O-])c1", "type": "hydrogenation of the C=C bond", "heat_of_reaction_ev": -1.222, "delta_g_ev": -0.796, "log10_k": 13.5}
{"reaction": "CC(=O)CC=Cc1cccc([N+](=O)[O-])c1 + chlorine (ClCl) = CC(=O)CC=Cc1cccc([N+](=O)[O-])c1Cl + hydrogen chloride (Cl)", "type": "chlorination of the aromatic ring", "heat_of_reaction_ev": -0.947, "delta_g_ev": -0.916, "log10_k": 15.5}
{"reaction": "CC(=O)CC=Cc1cccc([N+](=O)[O-])c1 + methanol (CO) = COC(C)(O)CC=Cc1cccc([N+](=O)[O-])c1", "type": "addition of methanol to the carbonyl group", "heat_of_reaction_ev": -0.456, "delta_g_ev": 0.163, "log10_k": -2.7}
{"reaction": "CC(=O)Cc1cccc(C=CF)c1 + methanol (CO) = COC(C)(O)Cc1cccc(C=CF)c1", "type": "addition of methanol to the carbonyl group", "heat_of_reaction_ev": -0.417, "delta_g_ev": 0.167, "log10_k": -2.8}
{"reaction": "CC(=O)Cc1cccc(C=CF)c1 + 1,3-butadiene (C=CC=C) = CC(=O)Cc1cccc(C2CC=CCC2F)c1", "type": "Diels-Alder reaction with 1,3-butadiene", "heat_of_reaction_ev": -1.758, "delta_g_ev": -1.118, "log10_k": 18.9}
{"reaction": "CC(=O)Cc1cccc(C=CF)c1 + water (O) = CC(=O)Cc1cccc(C(O)CF)c1", "type": "addition of water to the C=C bond", "heat_of_reaction_ev": -0.386, "delta_g_ev": 0.105, "log10_k": -1.8}
{"reaction": "CC(=O)Cc1cccc(C=CF)c1 + water (O) = CC(=O)Cc1cccc(CC(O)F)c1", "type": "addition of water to the C=C bond", "heat_of_reaction_ev": -0.822, "delta_g_ev": -0.312, "log10_k": 5.3}
{"reaction": "CC(=O)NC=Cc1cccc(-c2cccs2)c1 + water (O) = acetic acid (CC(=O)O) + NC=Cc1cccc(-c2cccs2)c1", "type": "hydrolysis of the C(=O)-N bond", "heat_of_reaction_ev": 0.159, "delta_g_ev": 0.088, "log10_k": -1.5}
{"reaction": "CC(=O)NC=Cc1cccc(-c2cccs2)c1 + chlorine (ClCl) = CC(=O)NC=Cc1cccc(-c2ccc(Cl)s2)c1 + hydrogen chloride (Cl)", "type": "chlorination of the aromatic ring", "heat_of_reaction_ev": -1.089, "delta_g_ev": -1.080, "log10_k": 18.3}
{"reaction": "CC(=O)NC=Cc1cccc(-c2cccs2)c1 + hydrogen chloride (Cl) = CC(=O)NCC(Cl)c1cccc(-c2cccs2)c1", "type": "addition of hydrogen chloride to the C=C bond", "heat_of_reaction_ev": -0.440, "delta_g_ev": 0.037, "log10_k": -0.6}
{"reaction": "CC(=O)NC=Cc1cccc(-c2cccs2)c1 + bromine (BrBr) = CC(=O)NC(Br)C(Br)c1cccc(-c2cccs2)c1", "type": "addition of bromine to the C=C bond", "heat_of_reaction_ev": -0.976, "delta_g_ev": -0.469, "log10_k": 7.9}
{"reaction": "CC(=O)NC=Cc1cccc(N(C)C)c1 + hydrogen chloride (Cl) = CC(=O)NC(Cl)Cc1cccc(N(C)C)c1", "type": "addition of hydrogen chloride to the C=C bond", "heat_of_reaction_ev": -0.501, "delta_g_ev": -0.037, "log10_k": 0.6}
{"reaction": "CC(=O)NC=Cc1cccc(N(C)C)c1 + nitric acid (O[N+](=O)[O-]) = CC(=O)NC=Cc1ccc([N+](=O)[O-])c(N(C)C)c1 + water (O)", "type": "nitration of the aromatic ring with nitric acid", "heat_of_reaction_ev": -1.068, "delta_g_ev": -0.994, "log10_k": 16.8}
{"reaction": "CC(=O)NC=Cc1cccc(N(C)C)c1 + water (O) = CC(=O)NC(O)Cc1cccc(N(C)C)c1", "type": "addition of water to the C=C bond", "heat_of_reaction_ev": -0.534, "delta_g_ev": -0.022, "log10_k": 0.4}
{"reaction": "CC(=O)NC=Cc1cccc(N(C)C)c1 + methane (C) = ethane (CC) + CN(C)c1cccc(C=CNC=O)c1", "type": "exchange of groups with methane", "heat_of_reaction_ev": 0.398, "delta_g_ev": 0.380, "log10_k": -6.4}
{"reaction": "CC(=O)Nc1cccc(C=CCF)c1 + water (O) = CC(=O)Nc1cccc(C(O)CCF)c1", "type": "addition of water to the C=C bond", "heat_of_reaction_ev": -0.398, "delta_g_ev": 0.118, "log10_k": -2.0}
{"reaction": "CC(=O)Nc1cccc(C=CCF)c1 + chlorine (ClCl) = O=C(CCl)Nc1cccc(C=CCF)c1 + hydrogen chloride (Cl)", "type": "chlorination of a saturated carbon", "heat_of_reaction_ev": -1.165, "delta_g_ev": -1.113, "log10_k": 18.8}
{"reaction": "CC(=O)Nc1cccc(C=CCF)c1 + hydrogen chloride (Cl) = CC(=O)Nc1cccc(CC(Cl)CF)c1", "type": "addition of hydrogen chloride to the C=C bond", "heat_of_reaction_ev": -0.588, "delta_g_ev": -0.081, "log10_k": 1.4}
{"reaction": "CC(=O)Nc1cccc(C=CCF)c1 + hydrogen bromide (Br) = CC(=O)Nc1cccc(CC(Br)CF)c1", "type": "addition of hydrogen bromide to the C=C bond", "heat_of_reaction_ev": -0.677, "delta_g_ev": -0.159, "log10_k": 2.7}
{"reaction": "CC(=O)Nc1cccc(C=CN(C)C)c1 + methane (C) = ethane (CC) + CN(C)C=Cc1cccc(NC=O)c1", "type": "exchange of groups with methane", "heat_of_reaction_ev": 0.366, "delta_g_ev": 0.360, "log10_k": -6.1}
{"reaction": "CC(=O)Nc1cccc(C=CN(C)C)c1 + hydrogen bromide (Br) = CC(=O)Nc1cccc(CC(Br)N(C)C)c1", "type": "addition of hydrogen bromide to the C=C bond", "heat_of_reaction_ev": -0.699, "delta_g_ev": -0.210, "log10_k": 3.5}
{"reaction": "CC(=O)Nc1cccc(C=CN(C)C)c1 + chlorine (ClCl) = CN(C)C=Cc1cccc(NC(=O)CCl)c1 + hydrogen chloride (Cl)", "type": "chlorination of a saturated carbon", "heat_of_reaction_ev": -1.179, "delta_g_ev": -1.117, "log10_k": 18.9}
{"reaction": "CC(=O)Nc1cccc(C=CN(C)C)c1 + chlorine (ClCl) = CC(=O)Nc1cccc(C=CN(C)CCl)c1 + hydrogen chloride (Cl)", "type": "chlorination of a saturated carbon", "heat_of_reaction_ev": -1.411, "delta_g_ev": -1.370, "log10_k": 23.2}